## Conformers of COC(=O)[C@H]1CC[C@H](C(=O)c2cc(CN)oc2C)C1 (computed, isolated molecules, atoms numbered as in the SMILES, hydrogens last, machine-learned potential, ±0.4 kJ/mol)

conformer: shape | energy above the lowest (kJ/mol)
1: C1-O2-C3-O4 1°; O2-C3-C5-C6 89°; C7-C8-C9-O10 -96°; C8-C9-C11-C12 7°; C12-C13-C14-N15 -113° | 0.0
2: C1-O2-C3-O4 -1°; O2-C3-C5-C6 164°; C7-C8-C9-O10 -8°; C8-C9-C11-C12 -1°; C12-C13-C14-N15 114° | 2.3
3: C1-O2-C3-O4 0°; O2-C3-C5-C6 119°; C7-C8-C9-O10 -99°; C8-C9-C11-C12 -173°; C12-C13-C14-N15 113° | 5.1
4: C1-O2-C3-O4 -1°; O2-C3-C5-C6 142°; C7-C8-C9-O10 -97°; C8-C9-C11-C12 2°; C12-C13-C14-N15 -113° | 5.6
5: C1-O2-C3-O4 0°; O2-C3-C5-C6 -53°; C7-C8-C9-O10 -97°; C8-C9-C11-C12 -177°; C12-C13-C14-N15 113° | 6.0